**Calculated conformers (gas phase, atoms numbered as in the SMILES, hydrogens last, machine-learned potential, ±0.1 kcal/mol)**

CCC/C(=N/CC1CCC1)OC

| conformer | shape | ΔE (kcal/mol) |
| --- | --- | --- |
| 1 | C1-C2-C3-C4 -73°; C2-C3-C4-N5 -9°; C4-N5-C6-C7 175°; N5-C6-C7-C8 -174°; C3-C4-O11-C12 -1° | 0.00 |
| 2 | C1-C2-C3-C4 -72°; C2-C3-C4-N5 -9°; C4-N5-C6-C7 -87°; N5-C6-C7-C8 -63°; C3-C4-O11-C12 6° | 0.11 |
| 3 | C1-C2-C3-C4 -66°; C2-C3-C4-N5 100°; C4-N5-C6-C7 -176°; N5-C6-C7-C8 -53°; C3-C4-O11-C12 -23° | 0.19 |
| 4 | C1-C2-C3-C4 179°; C2-C3-C4-N5 99°; C4-N5-C6-C7 85°; N5-C6-C7-C8 167°; C3-C4-O11-C12 -23° | 0.59 |
| 5 | C1-C2-C3-C4 -66°; C2-C3-C4-N5 99°; C4-N5-C6-C7 174°; N5-C6-C7-C8 -68°; C3-C4-O11-C12 -21° | 0.60 |

CSc1cncc(C2CC2)c1

| conformer | shape | ΔE (kcal/mol) |
| --- | --- | --- |
| 1 | C1-S2-C3-C4 0°; C6-C7-C8-C9 145° | 0.00 |
| 2 | C1-S2-C3-C4 1°; C6-C7-C8-C9 -34° | 0.33 |
| 3 | C1-S2-C3-C4 123°; C6-C7-C8-C9 143° | 0.84 |
| 4 | C1-S2-C3-C4 -125°; C6-C7-C8-C9 -126° | 1.83 |
| 5 | C1-S2-C3-C4 -47°; C6-C7-C8-C9 56° | 1.88 |

COC(=O)c1nncnc1NCc1noc(N)n1

| conformer | shape | ΔE (kcal/mol) |
| --- | --- | --- |
| 1 | C1-O2-C3-O4 0°; O2-C3-C5-N6 -1°; N9-C10-N11-C12 -10°; C10-N11-C12-C13 -77°; N11-C12-C13-N14 -4°; hydrogen bond N11-H···O4 1.91 Å | 0.00 |
| 2 | C1-O2-C3-O4 -1°; O2-C3-C5-N6 0°; N9-C10-N11-C12 -9°; C10-N11-C12-C13 -75°; N11-C12-C13-N14 -5°; hydrogen bond N11-H···O4 1.91 Å | 0.11 |
| 3 | C1-O2-C3-O4 0°; O2-C3-C5-N6 2°; N9-C10-N11-C12 4°; C10-N11-C12-C13 -172°; N11-C12-C13-N14 137°; hydrogen bond N11-H···O4 1.94 Å | 0.24 |
| 4 | C1-O2-C3-O4 0°; O2-C3-C5-N6 0°; N9-C10-N11-C12 -8°; C10-N11-C12-C13 -98°; N11-C12-C13-N14 -124°; hydrogen bond N11-H···O4 1.90 Å | 0.50 |
| 5 | C1-O2-C3-O4 0°; O2-C3-C5-N6 1°; N9-C10-N11-C12 7°; C10-N11-C12-C13 71°; N11-C12-C13-N14 -143°; hydrogen bond N11-H···O4 1.92 Å | 0.63 |

N#CCC(=O)C(=O)CCO

| conformer | shape | ΔE (kcal/mol) |
| --- | --- | --- |
| 1 | C2-C3-C4-O5 0°; C3-C4-C6-O7 -2°; C4-C6-C8-C9 177°; C6-C8-C9-O10 64°; C8-C9-O10-H17 -71°; hydrogen bond O10-H···O7 2.25 Å | 0.00 |
| 2 | C2-C3-C4-O5 116°; C3-C4-C6-O7 -15°; C4-C6-C8-C9 -178°; C6-C8-C9-O10 -65°; C8-C9-O10-H17 72°; hydrogen bond O10-H···O7 2.27 Å | 0.36 |
| 3 | C2-C3-C4-O5 133°; C3-C4-C6-O7 -39°; C4-C6-C8-C9 -84°; C6-C8-C9-O10 59°; C8-C9-O10-H17 -140° | 0.47 |
| 4 | C2-C3-C4-O5 -4°; C3-C4-C6-O7 -16°; C4-C6-C8-C9 -88°; C6-C8-C9-O10 51°; C8-C9-O10-H17 64° | 0.82 |
| 5 | C2-C3-C4-O5 -1°; C3-C4-C6-O7 0°; C4-C6-C8-C9 180°; C6-C8-C9-O10 -180°; C8-C9-O10-H17 180° | 1.80 |

C[C@H](B(O)O)C(=O)c1n[nH]cc1OCF

| conformer | shape | ΔE (kcal/mol) |
| --- | --- | --- |
| 1 | C1-C2-B3-O4 13°; C2-B3-O4-H20 -8°; C2-B3-O5-H21 -178°; C1-C2-C6-O7 -107°; C2-C6-C8-N9 9° | 0.00 |
| 2 | C1-C2-B3-O4 -88°; C2-B3-O4-H20 177°; C2-B3-O5-H21 -176°; C1-C2-C6-O7 5°; C2-C6-C8-N9 -6° | 1.90 |
| 3 | C1-C2-B3-O4 -169°; C2-B3-O4-H20 1°; C2-B3-O5-H21 -3°; C1-C2-C6-O7 -147°; C2-C6-C8-N9 -138° | 3.11 |
| 4 | C1-C2-B3-O4 -107°; C2-B3-O4-H20 175°; C2-B3-O5-H21 -173°; C1-C2-C6-O7 11°; C2-C6-C8-N9 174° | 4.01 |
| 5 | C1-C2-B3-O4 159°; C2-B3-O4-H20 175°; C2-B3-O5-H21 -177°; C1-C2-C6-O7 107°; C2-C6-C8-N9 168° | 5.64 |

O=C(O)c1cccc(CCO)c1

| conformer | shape | ΔE (kcal/mol) |
| --- | --- | --- |
| 1 | O1-C2-O3-H13 0°; O1-C2-C4-C5 179°; C7-C8-C9-C10 -95°; C8-C9-C10-O11 62°; C9-C10-O11-H21 -62° | 0.00 |
| 2 | O1-C2-O3-H13 0°; O1-C2-C4-C5 1°; C7-C8-C9-C10 95°; C8-C9-C10-O11 -62°; C9-C10-O11-H21 62° | 0.07 |
| 3 | O1-C2-O3-H13 0°; O1-C2-C4-C5 2°; C7-C8-C9-C10 82°; C8-C9-C10-O11 63°; C9-C10-O11-H21 -60° | 0.19 |
| 4 | O1-C2-O3-H13 0°; O1-C2-C4-C5 179°; C7-C8-C9-C10 -91°; C8-C9-C10-O11 179°; C9-C10-O11-H21 177° | 0.99 |
| 5 | O1-C2-O3-H13 0°; O1-C2-C4-C5 -179°; C7-C8-C9-C10 88°; C8-C9-C10-O11 -178°; C9-C10-O11-H21 -66° | 1.06 |